Calculated conformers (gas phase, atoms numbered as in the SMILES, hydrogens last, ±0.4 kJ/mol):

CCO/C(=N/O)N1CO[C@H](C(=O)O)C[C@H]1C(=O)O:

{"conformer": "1", "shape": "C1-C2-O3-C4 176°; C2-O3-C4-N5 7°; C4-N5-O6-H24 174°; O3-C4-N7-C8 20°; O9-C10-C11-O12 -135°; hydrogen bond O18-H···O6 1.95 Å", "energy_above_the_lowest_kj_per_mol": 0.00}
{"conformer": "2", "shape": "C1-C2-O3-C4 -78°; C2-O3-C4-N5 -9°; C4-N5-O6-H24 -177°; O3-C4-N7-C8 -12°; O9-C10-C11-O12 -178°; hydrogen bond O13-H···O9 1.91 Å", "energy_above_the_lowest_kj_per_mol": 7.02}
{"conformer": "3", "shape": "C1-C2-O3-C4 -74°; C2-O3-C4-N5 -19°; C4-N5-O6-H24 -171°; O3-C4-N7-C8 157°; O9-C10-C11-O12 -176°; hydrogen bond O13-H···O9 1.91 Å", "energy_above_the_lowest_kj_per_mol": 11.11}
{"conformer": "4", "shape": "C1-C2-O3-C4 -177°; C2-O3-C4-N5 -4°; C4-N5-O6-H24 -176°; O3-C4-N7-C8 -10°; O9-C10-C11-O12 -7°", "energy_above_the_lowest_kj_per_mol": 12.16}

CCO/C(=N/O)N1CO[C@H](C(=O)O)C[C@@H]1C(=O)O:

{"conformer": "1", "shape": "C1-C2-O3-C4 174°; C2-O3-C4-N5 12°; C4-N5-O6-H24 171°; O3-C4-N7-C8 -135°; O9-C10-C11-O12 158°", "energy_above_the_lowest_kj_per_mol": 0.00}
{"conformer": "2", "shape": "C1-C2-O3-C4 -79°; C2-O3-C4-N5 -8°; C4-N5-O6-H24 -175°; O3-C4-N7-C8 147°; O9-C10-C11-O12 172°; hydrogen bond O13-H···O9 1.93 Å", "energy_above_the_lowest_kj_per_mol": 0.73}
{"conformer": "3", "shape": "C1-C2-O3-C4 172°; C2-O3-C4-N5 10°; C4-N5-O6-H24 168°; O3-C4-N7-C8 -163°; O9-C10-C11-O12 -20°", "energy_above_the_lowest_kj_per_mol": 3.26}
{"conformer": "4", "shape": "C1-C2-O3-C4 -83°; C2-O3-C4-N5 7°; C4-N5-O6-H24 52°; O3-C4-N7-C8 -149°; O9-C10-C11-O12 -151°; hydrogen bond O6-H···O17 2.01 Å; hydrogen bond O13-H···O9 2.08 Å", "energy_above_the_lowest_kj_per_mol": 6.28}
{"conformer": "5", "shape": "C1-C2-O3-C4 179°; C2-O3-C4-N5 3°; C4-N5-O6-H24 177°; O3-C4-N7-C8 9°; O9-C10-C11-O12 -142°", "energy_above_the_lowest_kj_per_mol": 6.94}

CCO/C(=N\O)N1CO[C@H](C(=O)O)C[C@H]1C(=O)O:

{"conformer": "1", "shape": "C1-C2-O3-C4 150°; C2-O3-C4-N5 38°; C4-N5-O6-H24 174°; O3-C4-N7-C8 14°; O9-C10-C11-O12 -175°; hydrogen bond O13-H···O9 1.94 Å; hydrogen bond O18-H···N5 1.82 Å", "energy_above_the_lowest_kj_per_mol": 0.00}
{"conformer": "2", "shape": "C1-C2-O3-C4 144°; C2-O3-C4-N5 44°; C4-N5-O6-H24 178°; O3-C4-N7-C8 40°; O9-C10-C11-O12 -152°", "energy_above_the_lowest_kj_per_mol": 7.37}
{"conformer": "3", "shape": "C1-C2-O3-C4 49°; C2-O3-C4-N5 40°; C4-N5-O6-H24 174°; O3-C4-N7-C8 21°; O9-C10-C11-O12 -161°; hydrogen bond O13-H···O9 2.00 Å; hydrogen bond O18-H···N5 1.75 Å", "energy_above_the_lowest_kj_per_mol": 11.07}
{"conformer": "4", "shape": "C1-C2-O3-C4 145°; C2-O3-C4-N5 43°; C4-N5-O6-H24 176°; O3-C4-N7-C8 40°; O9-C10-C11-O12 -12°", "energy_above_the_lowest_kj_per_mol": 13.78}
{"conformer": "5", "shape": "C1-C2-O3-C4 -144°; C2-O3-C4-N5 -60°; C4-N5-O6-H24 179°; O3-C4-N7-C8 45°; O9-C10-C11-O12 -15°", "energy_above_the_lowest_kj_per_mol": 17.27}

CCO/C(=N\O)N1CO[C@H](C(=O)O)C[C@@H]1C(=O)O:

{"conformer": "1", "shape": "C1-C2-O3-C4 165°; C2-O3-C4-N5 -142°; C4-N5-O6-H24 -2°; O3-C4-N7-C8 74°; O9-C10-C11-O12 -147°", "energy_above_the_lowest_kj_per_mol": 0.00}
{"conformer": "2", "shape": "C1-C2-O3-C4 -47°; C2-O3-C4-N5 -46°; C4-N5-O6-H24 -173°; O3-C4-N7-C8 6°; O9-C10-C11-O12 144°; hydrogen bond O18-H···N5 1.79 Å", "energy_above_the_lowest_kj_per_mol": 0.08}
{"conformer": "3", "shape": "C1-C2-O3-C4 -147°; C2-O3-C4-N5 -57°; C4-N5-O6-H24 -179°; O3-C4-N7-C8 48°; O9-C10-C11-O12 -178°; hydrogen bond O13-H···O9 1.92 Å", "energy_above_the_lowest_kj_per_mol": 1.54}
{"conformer": "4", "shape": "C1-C2-O3-C4 -49°; C2-O3-C4-N5 -40°; C4-N5-O6-H24 -174°; O3-C4-N7-C8 -27°; O9-C10-C11-O12 -174°; hydrogen bond O18-H···N5 1.76 Å", "energy_above_the_lowest_kj_per_mol": 1.75}
{"conformer": "5", "shape": "C1-C2-O3-C4 156°; C2-O3-C4-N5 45°; C4-N5-O6-H24 179°; O3-C4-N7-C8 -158°; O9-C10-C11-O12 -178°; hydrogen bond O13-H···O9 1.92 Å", "energy_above_the_lowest_kj_per_mol": 6.19}

CCO/C(=N/O)c1c(NC)c(B(O)O)cc2[nH]nnc12:

{"conformer": "1", "shape": "C1-C2-O3-C4 -175°; C2-O3-C4-N5 -6°; C4-N5-O6-H26 -173°; O3-C4-C7-C8 118°; C7-C8-N9-C10 -82°; hydrogen bond N9-H···O6 2.07 Å", "energy_above_the_lowest_kj_per_mol": 0.00}
{"conformer": "2", "shape": "C1-C2-O3-C4 -180°; C2-O3-C4-N5 0°; C4-N5-O6-H26 169°; O3-C4-C7-C8 -69°; C7-C8-N9-C10 -30°; hydrogen bond N9-H···O13 1.91 Å", "energy_above_the_lowest_kj_per_mol": 39.79}
{"conformer": "3", "shape": "C1-C2-O3-C4 76°; C2-O3-C4-N5 11°; C4-N5-O6-H26 3°; O3-C4-C7-C8 -117°; C7-C8-N9-C10 26°; hydrogen bond N9-H···O14 1.90 Å", "energy_above_the_lowest_kj_per_mol": 48.28}
{"conformer": "4", "shape": "C1-C2-O3-C4 -83°; C2-O3-C4-N5 7°; C4-N5-O6-H26 5°; O3-C4-C7-C8 -118°; C7-C8-N9-C10 24°; hydrogen bond N9-H···O13 1.90 Å", "energy_above_the_lowest_kj_per_mol": 48.81}

CCO/C(=N\O)c1cc(OC)cc([Si](C)(C)C)c1:

{"conformer": "1", "shape": "C1-C2-O3-C4 146°; C2-O3-C4-N5 45°; C4-N5-O6-H24 179°; O3-C4-C7-C8 13°; C8-C9-O10-C11 0°", "energy_above_the_lowest_kj_per_mol": 0.00}
{"conformer": "2", "shape": "C1-C2-O3-C4 -145°; C2-O3-C4-N5 -46°; C4-N5-O6-H24 -179°; O3-C4-C7-C8 167°; C8-C9-O10-C11 -180°", "energy_above_the_lowest_kj_per_mol": 0.84}
{"conformer": "3", "shape": "C1-C2-O3-C4 -174°; C2-O3-C4-N5 -114°; C4-N5-O6-H24 -5°; O3-C4-C7-C8 -164°; C8-C9-O10-C11 -1°", "energy_above_the_lowest_kj_per_mol": 1.17}
{"conformer": "4", "shape": "C1-C2-O3-C4 -146°; C2-O3-C4-N5 -45°; C4-N5-O6-H24 -179°; O3-C4-C7-C8 166°; C8-C9-O10-C11 -179°", "energy_above_the_lowest_kj_per_mol": 1.20}
{"conformer": "5", "shape": "C1-C2-O3-C4 -130°; C2-O3-C4-N5 56°; C4-N5-O6-H24 179°; O3-C4-C7-C8 13°; C8-C9-O10-C11 -179°", "energy_above_the_lowest_kj_per_mol": 2.78}